Geometry and vibrations of CCNC(=O)NCC(C)C, C7H16N2O, computed (gas phase, Å, at the energy minimum):

Vibrational wavenumbers, cm⁻¹: 42, 54, 72, 89, 113, 198, 222, 246, 261, 280, 295, 327, 346, 383, 418, 460, 479, 581, 704, 777, 798, 831, 900, 926, 934, 956, 980, 998, 1088, 1118, 1158, 1172, 1189, 1204, 1208, 1253, 1305, 1337, 1346, 1382, 1397, 1402, 1409, 1418, 1428, 1483, 1485, 1492, 1496, 1500, 1508, 1513, 1516, 1517, 1568, 1759, 2997, 3030, 3035, 3044, 3044, 3055, 3102, 3102, 3110, 3114, 3114, 3116, 3122, 3140, 3622, 3644
Zero-point energy: 146.8 kcal/mol
Entropy at 298.15 K (vibrations below 60 cm^-1 counted as 60): 460.2 J/(mol K)
Rotational constants (GHz): 2.979, 0.604, 0.560

26
CCNC(=O)NCC(C)C
N -0.505 -2.180 0.447
C 2.006 2.905 -1.011
H 2.329 0.344 -1.698
H 2.168 3.764 -0.361
C -0.280 -1.123 -0.403
H -3.765 -2.501 1.374
H -1.704 -3.813 0.821
C 1.396 0.499 -1.152
C 0.258 1.988 0.540
H 0.611 0.700 -1.880
H 2.935 2.705 -1.545
H 1.248 3.181 -1.746
C 1.549 1.692 -0.211
O -1.179 -0.582 -1.023
N 1.038 -0.739 -0.490
H -2.408 -2.016 2.402
H -2.887 -1.007 1.029
H 0.277 -2.781 0.634
C -2.781 -2.031 1.379
H 2.329 1.446 0.518
H 1.640 -1.039 0.258
H 0.390 2.840 1.207
H -0.545 2.218 -0.161
H -0.064 1.138 1.140
H -2.229 -2.821 -0.541
C -1.828 -2.788 0.472